Computed bond lengths and angles (gas phase, atoms numbered as in the SMILES, hydrogens last)

C=CCC(C)(C)CO:

bond,length (Å)
C1=C2,1.335
C2-C3,1.498
C3-C4,1.541
C4-C5,1.527
C4-C6,1.525
C4-C7,1.532
C7-O8,1.416
C1-H9,1.081
C1-H10,1.083
C2-H11,1.084
C3-H12,1.094
C3-H13,1.095
C5-H14,1.091
C5-H15,1.092
C5-H16,1.090
C6-H17,1.088
C6-H18,1.091
C6-H19,1.091
C7-H20,1.097
C7-H21,1.091
O8-H22,0.960

angle,value (degrees)
C1-C2-C3,124.2
C2-C3-C4,116.1
C3-C4-C5,107.6
C3-C4-C6,111.1
C3-C4-C7,111.0
C5-C4-C6,109.5
C5-C4-C7,107.3
C6-C4-C7,110.2
C4-C7-O8,114.9

O=C(N[C@]1(C(F)(F)F)CCC[C@H]2CSC[C@H]2S1)[C@@H]1CCCNC1:

bond,length (Å)
O1=C2,1.220
C2-N3,1.366
N3-C4,1.459
C4-C5,1.538
C5-F6,1.344
C5-F7,1.339
C5-F8,1.325
C4-C9,1.535
C9-C10,1.530
C10-C11,1.528
C11-C12,1.522
C12-C13,1.527
C13-S14,1.804
S14-C15,1.807
C15-C16,1.540
C16-S17,1.818
C2-C18,1.522
C18-C19,1.537
C19-C20,1.525
C20-C21,1.527
C21-N22,1.457
N22-C23,1.455
S17-C4,1.842
C23-C18,1.533
C16-C12,1.558
N3-H24,1.006
C9-H25,1.091
C9-H26,1.087
C10-H27,1.092
C10-H28,1.090
C11-H29,1.090
C11-H30,1.093
C12-H31,1.094
C13-H32,1.092
C13-H33,1.088
C15-H34,1.087
C15-H35,1.092
C16-H36,1.085
C18-H37,1.095
C19-H38,1.093
C19-H39,1.092
C20-H40,1.094
C20-H41,1.091
C21-H42,1.095
C21-H43,1.089
N22-H44,1.012
C23-H45,1.088
C23-H46,1.094

angle,value (degrees)
O1-C2-N3,122.6
O1-C2-C18,123.4
N3-C2-C18,114.0
C2-N3-C4,123.7
N3-C4-C5,104.1
N3-C4-C9,109.9
N3-C4-S17,111.4
C5-C4-C9,110.7
C5-C4-S17,106.4
C9-C4-S17,113.8
C4-C5-F6,110.7
C4-C5-F7,110.8
C4-C5-F8,113.4
F6-C5-F7,106.7

O=C(N[C@]1(C(F)(F)F)CCC[C@H]2CSC[C@@H]2S1)[C@@H]1CCCNC1:

bond,length (Å)
O1=C2,1.217
C2-N3,1.369
N3-C4,1.445
C4-C5,1.538
C5-F6,1.335
C5-F7,1.337
C5-F8,1.337
C4-C9,1.524
C9-C10,1.530
C10-C11,1.526
C11-C12,1.526
C12-C13,1.529
C13-S14,1.821
S14-C15,1.818
C15-C16,1.528
C16-S17,1.815
C2-C18,1.522
C18-C19,1.548
C19-C20,1.522
C20-C21,1.531
C21-N22,1.473
N22-C23,1.462
S17-C4,1.838
C23-C18,1.536
C16-C12,1.532
N3-H24,1.020
C9-H25,1.085
C9-H26,1.090
C10-H27,1.092
C10-H28,1.089
C11-H29,1.095
C11-H30,1.092
C12-H31,1.095
C13-H32,1.088
C13-H33,1.090
C15-H34,1.087
C15-H35,1.091
C16-H36,1.091
C18-H37,1.089
C19-H38,1.088
C19-H39,1.092
C20-H40,1.092
C20-H41,1.089
C21-H42,1.090
C21-H43,1.095
N22-H44,1.010
C23-H45,1.090
C23-H46,1.097

angle,value (degrees)
O1-C2-N3,125.8
O1-C2-C18,122.0
N3-C2-C18,112.1
C2-N3-C4,129.1
N3-C4-C5,107.4
N3-C4-C9,114.7
N3-C4-S17,104.5
C5-C4-C9,108.9
C5-C4-S17,108.3
C9-C4-S17,112.8
C4-C5-F6,112.0
C4-C5-F7,110.7
C4-C5-F8,111.9
F6-C5-F7,107.0

O=C(N[C@]1(C(F)(F)F)CCC[C@@H]2CSC[C@H]2S1)[C@H]1CCCNC1:

bond,length (Å)
O1=C2,1.215
C2-N3,1.375
N3-C4,1.449
C4-C5,1.541
C5-F6,1.333
C5-F7,1.337
C5-F8,1.333
C4-C9,1.531
C9-C10,1.531
C10-C11,1.532
C11-C12,1.531
C12-C13,1.525
C13-S14,1.828
S14-C15,1.826
C15-C16,1.519
C16-S17,1.808
C2-C18,1.517
C18-C19,1.525
C19-C20,1.525
C20-C21,1.525
C21-N22,1.460
N22-C23,1.452
S17-C4,1.843
C23-C18,1.543
C16-C12,1.523
N3-H24,1.007
C9-H25,1.091
C9-H26,1.086
C10-H27,1.090
C10-H28,1.092
C11-H29,1.092
C11-H30,1.091
C12-H31,1.094
C13-H32,1.088
C13-H33,1.091
C15-H34,1.087
C15-H35,1.090
C16-H36,1.091
C18-H37,1.096
C19-H38,1.091
C19-H39,1.092
C20-H40,1.094
C20-H41,1.091
C21-H42,1.089
C21-H43,1.093
N22-H44,1.013
C23-H45,1.094
C23-H46,1.092

angle,value (degrees)
O1-C2-N3,124.6
O1-C2-C18,122.2
N3-C2-C18,113.1
C2-N3-C4,129.4
N3-C4-C5,107.4
N3-C4-C9,114.7
N3-C4-S17,107.7
C5-C4-C9,108.3
C5-C4-S17,105.1
C9-C4-S17,113.2
C4-C5-F6,110.5
C4-C5-F7,111.5
C4-C5-F8,112.1
F6-C5-F7,107.2